Electron affinities of radicals (computed, isolated molecules, 298.15 K, ±0.02 eV)

| radical | anion | electron affinity (eV) |
| --- | --- | --- |
| [C]#Cc1cc(C2CC2)[nH]n1 | [C-]#Cc1cc(C2CC2)[nH]n1 | 2.986 |
| C#CC1=N[N]C(C2CC2)=C1 | C#Cc1cc(C2CC2)[n-]n1 | 2.968 |
| C#CC1=CC(C=C)=N[N]1 | C#Cc1cc(C=C)n[n-]1 | 3.069 |
| [C]#Cc1cc(C=O)n[nH]1 | [C-]#Cc1cc(C=O)n[nH]1 | 3.769 |
| C#CC1=CC(C=O)=N[N]1 | C#Cc1cc(C=O)n[n-]1 | 3.818 |
| [C]#Cc1cc(CN)n[nH]1 | [C-]#Cc1cc(CN)n[nH]1 | 3.404 |
| C#Cc1cc(C[NH])n[nH]1 | C#Cc1cc(C[NH-])n[nH]1 | 0.957 |
| C#CC1=CC(CN)=N[N]1 | C#Cc1cc(CN)n[n-]1 | 3.164 |
| [C]#Cc1cc(CO)[nH]n1 | [C-]#Cc1cc(CO)[nH]n1 | 3.128 |
| C#Cc1cc(C[O])[nH]n1 | C#Cc1cc(C[O-])[nH]n1 | 2.782 |
| C#CC1=N[N]C(CO)=C1 | C#Cc1cc(CO)[n-]n1 | 3.385 |
| [C]#Cc1cc(N(C)C)[nH]n1 | [C-]#Cc1cc(N(C)C)[nH]n1 | 2.953 |
| C#CC1=N[N]C(N(C)C)=C1 | C#Cc1cc(N(C)C)[n-]n1 | 2.400 |